**Computed vibrations of O=S(=O)(N[C@@]12CCCO[C@@H]1CCC[C@@H]2F)c1cccc2n[nH]nc12, C15H19FN4O3S (isolated molecules, harmonic)**

Harmonic vibrations (cm^-1): 23, 33, 40, 90, 118, 123, 130, 138, 164, 209, 213, 223, 248, 268, 273, 286, 308, 345, 346, 352, 391, 400, 428, 439, 456, 477, 482, 521, 532, 562, 570, 611, 614, 621, 638, 645, 665, 696, 718, 768, 769, 820, 834, 853, 863, 871, 887, 899, 932, 941, 953, 961, 986, 996, 1006, 1008, 1015, 1043, 1051, 1062, 1082, 1100, 1118, 1148, 1151, 1162, 1174, 1188, 1193, 1200, 1209, 1228, 1229, 1253, 1255, 1297, 1306, 1325, 1331, 1345, 1354, 1366, 1369, 1388, 1390, 1391, 1397, 1402, 1406, 1420, 1422, 1433, 1457, 1472, 1478, 1487, 1488, 1495, 1496, 1502, 1509, 1540, 1601, 1661, 2924, 2968, 3029, 3042, 3054, 3054, 3059, 3091, 3095, 3100, 3104, 3111, 3112, 3138, 3197, 3209, 3221, 3542, 3650
Zero-point energy: 218.5 kcal/mol
Entropy at 298.15 K (vibrations below 60 cm^-1 counted as 60): 594.0 J/(mol K)
Rotational constants (GHz): 0.390, 0.178, 0.163